Proton affinities, computed (isolated molecules, 298.15 K, ±2 kJ/mol)

CC#CC(=O)C(=O)CC:

ion formed: atom, proton affinity (kJ/mol)
CC#CC(=[OH+])C(=O)CC: O, 831
CC#CC(=O)C(=[OH+])CC: O, 821

NCC(=O)NCC1CO1:

[NH3+]CC(=O)NCC1CO1: N, 936
NCC(=[OH+])NCC1CO1: O, 935

CC(C)(C)c1cnccc1N:

CC(C)(C)c1c[nH+]ccc1N: N, 1004
CC(C)(C)c1cnccc1[NH3+]: N, 864

FC(F)(F)c1ccc(S)cc1:

FC(F)(F)c1ccc([SH2+])cc1: S, 758

C1CCOCNC1:

C1CCOC[NH2+]C1: N, 932

COC(=O)CNS(=O)(=O)c1cccc(C(=O)O)c1:

COC(=[OH+])CNS(=O)(=O)c1cccc(C(=O)O)c1: O, 871
COC(=O)CNS(=O)(=[OH+])c1cccc(C(=O)O)c1: O, 860
COC(=O)CNS(=O)(=O)c1cccc(C(O)=[OH+])c1: O, 856
COC(=O)CNS(=O)(=O)c1cccc(C(=O)[OH2+])c1: O, 783